Computed bonds broken and formed (gas phase, 298.15 K, bond dissociation enthalpies in kJ/mol, machine-learned potential, ±2 kJ/mol)

O=C(O)NF + methane (C) -> CNF + formic acid (O=CO)
Broken: N-C in O=C(O)NF 339.6, C-H in methane (C) 438.0
Formed: N-C in CNF 319.4, C-H in formic acid (O=CO) 411.6
ΔH = 777.6 - 731.0 = 46.6 kJ/mol

CCC=CC=C=O + hydrogen ([H][H]) -> 1-butene (C=CCC) + ketene (C=C=O)
Broken: C-C in CCC=CC=C=O 449.2, H-H in hydrogen ([H][H]) 435.4
Formed: C-H in 1-butene (C=CCC) 466.1, C-H in ketene (C=C=O) 443.3
ΔH = 884.6 - 909.4 = -24.8 kJ/mol

O=CCC=CCC(=O)O + methane (C) -> propanal (CCC=O) + C=CCC(=O)O
Broken: C-C in O=CCC=CCC(=O)O 393.6, C-H in methane (C) 438.0
Formed: C-C in propanal (CCC=O) 349.2, C-H in C=CCC(=O)O 465.7
ΔH = 831.6 - 814.9 = 16.7 kJ/mol

C=CCOc1cnsn1 + chlorine (ClCl) -> hydrogen chloride (Cl) + C=CC(Cl)Oc1cnsn1
Broken: H-C in C=CCOc1cnsn1 348.3, Cl-Cl in chlorine (ClCl) 242.0
Formed: H-Cl in hydrogen chloride (Cl) 431.1, C-Cl in C=CC(Cl)Oc1cnsn1 284.6
ΔH = 590.3 - 715.7 = -125.4 kJ/mol